Relaxed molecules: computed positions (Å); atoms in the order of the SMILES, hydrogens last

**CCC(O)(O)C1CC1**

| atom | x (Å) | y (Å) | z (Å) |
| --- | --- | --- | --- |
| C1 | 1.895 | 1.089 | 1.524 |
| C2 | 1.299 | -0.047 | 0.707 |
| C3 | -0.161 | 0.168 | 0.334 |
| O4 | -0.874 | 0.281 | 1.549 |
| O5 | -0.336 | 1.341 | -0.433 |
| C6 | -0.698 | -0.981 | -0.480 |
| C7 | -1.928 | -0.795 | -1.324 |
| C8 | -0.584 | -0.989 | -1.973 |
| H9 | 2.928 | 0.866 | 1.787 |
| H10 | 1.336 | 1.245 | 2.444 |
| H11 | 1.907 | 2.024 | 0.963 |
| H12 | 1.853 | -0.183 | -0.221 |
| H13 | 1.362 | -0.980 | 1.269 |
| H14 | -1.808 | 0.278 | 1.322 |
| H15 | -0.089 | 2.078 | 0.131 |
| H16 | -0.595 | -1.931 | 0.026 |
| H17 | -2.347 | 0.198 | -1.373 |
| H18 | -2.638 | -1.608 | -1.364 |
| H19 | -0.383 | -1.933 | -2.455 |
| H20 | -0.140 | -0.120 | -2.433 |

**C=C(C)[C@@H]1CCC=C[C@H]1S**

| atom | x (Å) | y (Å) | z (Å) |
| --- | --- | --- | --- |
| C1 | -1.357 | 0.444 | -2.329 |
| C2 | -0.521 | -0.212 | -1.520 |
| C3 | 0.124 | -1.501 | -1.944 |
| C4 | -0.193 | 0.328 | -0.151 |
| C5 | 1.306 | 0.594 | 0.028 |
| C6 | 1.551 | 1.368 | 1.316 |
| C7 | 0.824 | 0.742 | 2.469 |
| C8 | -0.154 | -0.152 | 2.316 |
| C9 | -0.666 | -0.597 | 0.975 |
| S10 | -2.487 | -0.656 | 1.109 |
| H11 | -1.823 | 1.370 | -2.022 |
| H12 | -1.590 | 0.070 | -3.317 |
| H13 | 1.212 | -1.432 | -1.901 |
| H14 | -0.162 | -1.755 | -2.962 |
| H15 | -0.170 | -2.326 | -1.293 |
| H16 | -0.722 | 1.277 | -0.028 |
| H17 | 1.688 | 1.146 | -0.832 |
| H18 | 1.844 | -0.356 | 0.073 |
| H19 | 2.620 | 1.411 | 1.538 |
| H20 | 1.222 | 2.405 | 1.198 |
| H21 | 1.121 | 1.027 | 3.470 |
| H22 | -0.624 | -0.592 | 3.188 |
| H23 | -0.325 | -1.618 | 0.788 |
| H24 | -2.717 | -0.985 | -0.168 |

**N=C(CC(F)F)C(N)=O**

| atom | x (Å) | y (Å) | z (Å) |
| --- | --- | --- | --- |
| N1 | -0.404 | 0.935 | 1.577 |
| C2 | -0.221 | 0.508 | 0.393 |
| C3 | -1.132 | -0.401 | -0.381 |
| C4 | -0.550 | -1.785 | -0.551 |
| F5 | -0.350 | -2.347 | 0.674 |
| F6 | -1.448 | -2.565 | -1.204 |
| C7 | 1.038 | 0.942 | -0.330 |
| N8 | 1.824 | 1.773 | 0.374 |
| O9 | 1.273 | 0.538 | -1.456 |
| H10 | -1.269 | 0.573 | 1.972 |
| H11 | -2.086 | -0.502 | 0.136 |
| H12 | -1.298 | 0.006 | -1.378 |
| H13 | 0.390 | -1.802 | -1.096 |
| H14 | 2.683 | 2.095 | -0.030 |
| H15 | 1.547 | 2.032 | 1.304 |

**CO[C@@H](O)/C=C/C(=O)NC(C)=O**

| atom | x (Å) | y (Å) | z (Å) |
| --- | --- | --- | --- |
| C1 | 2.664 | 0.906 | 2.167 |
| O2 | 2.424 | -0.420 | 2.624 |
| C3 | 1.121 | -0.879 | 2.387 |
| O4 | 0.163 | -0.165 | 3.123 |
| C5 | 0.755 | -0.817 | 0.935 |
| C6 | -0.375 | -0.291 | 0.466 |
| C7 | -0.633 | -0.287 | -0.999 |
| O8 | 0.134 | -0.757 | -1.813 |
| N9 | -1.834 | 0.315 | -1.332 |
| C10 | -2.415 | 0.519 | -2.590 |
| C11 | -1.693 | 0.017 | -3.800 |
| O12 | -3.480 | 1.091 | -2.633 |
| H13 | 1.921 | 1.598 | 2.563 |
| H14 | 3.647 | 1.179 | 2.534 |
| H15 | 2.657 | 0.954 | 1.077 |
| H16 | 1.150 | -1.924 | 2.706 |
| H17 | 0.363 | -0.295 | 4.052 |
| H18 | 1.468 | -1.242 | 0.241 |
| H19 | -1.104 | 0.138 | 1.139 |
| H20 | -2.398 | 0.681 | -0.582 |
| H21 | -1.534 | -1.056 | -3.730 |
| H22 | -0.706 | 0.470 | -3.869 |
| H23 | -2.294 | 0.265 | -4.668 |

**CC(=O)CC(O)(O)CC(F)(F)F**

| atom | x (Å) | y (Å) | z (Å) |
| --- | --- | --- | --- |
| C1 | 2.252 | -1.845 | 1.322 |
| C2 | 1.720 | -0.458 | 1.133 |
| O3 | 1.743 | 0.373 | 2.020 |
| C4 | 1.107 | -0.116 | -0.212 |
| C5 | -0.343 | 0.330 | -0.014 |
| O6 | -0.430 | 1.499 | 0.734 |
| O7 | -0.955 | -0.759 | 0.647 |
| C8 | -0.995 | 0.597 | -1.370 |
| C9 | -2.380 | 1.200 | -1.318 |
| F10 | -2.976 | 1.075 | -2.512 |
| F11 | -3.176 | 0.583 | -0.424 |
| F12 | -2.377 | 2.493 | -1.015 |
| H13 | 1.417 | -2.542 | 1.223 |
| H14 | 2.711 | -1.946 | 2.299 |
| H15 | 2.969 | -2.083 | 0.536 |
| H16 | 1.137 | -0.973 | -0.883 |
| H17 | 1.671 | 0.706 | -0.653 |
| H18 | 0.205 | 1.417 | 1.461 |
| H19 | -1.848 | -0.490 | 0.881 |
| H20 | -0.380 | 1.283 | -1.949 |
| H21 | -1.074 | -0.346 | -1.906 |

**O=C(C[N+](=O)[O-])/N=C\F**

| atom | x (Å) | y (Å) | z (Å) |
| --- | --- | --- | --- |
| O1 | -1.369 | -1.603 | 0.725 |
| C2 | -0.543 | -0.895 | 0.221 |
| C3 | -0.876 | -0.081 | -1.018 |
| N4 | 0.030 | 1.085 | -1.198 |
| O5 | 0.627 | 1.189 | -2.255 |
| O6 | 0.097 | 1.863 | -0.258 |
| N7 | 0.811 | -0.882 | 0.585 |
| C8 | 1.215 | -0.317 | 1.623 |
| F9 | 0.431 | 0.350 | 2.460 |
| H10 | -0.786 | -0.704 | -1.903 |
| H11 | -1.884 | 0.307 | -0.916 |
| H12 | 2.249 | -0.311 | 1.936 |

**CO[C@@H](O)[C@@H](O)CBr**

| atom | x (Å) | y (Å) | z (Å) |
| --- | --- | --- | --- |
| C1 | 1.313 | -1.921 | 0.316 |
| O2 | 0.901 | -0.572 | 0.163 |
| C3 | -0.484 | -0.403 | 0.333 |
| O4 | -0.895 | -0.694 | 1.635 |
| C5 | -0.754 | 1.059 | 0.003 |
| O6 | -0.025 | 1.866 | 0.917 |
| C7 | -0.381 | 1.447 | -1.413 |
| Br8 | -1.493 | 0.518 | -2.707 |
| H9 | 2.389 | -1.942 | 0.174 |
| H10 | 0.835 | -2.551 | -0.438 |
| H11 | 1.064 | -2.294 | 1.308 |
| H12 | -1.031 | -1.081 | -0.323 |
| H13 | -0.622 | 0.051 | 2.183 |
| H14 | -1.808 | 1.264 | 0.181 |
| H15 | 0.891 | 1.569 | 0.870 |
| H16 | 0.646 | 1.181 | -1.640 |
| H17 | -0.547 | 2.507 | -1.568 |

**C/C=C(/Cc1ccccc1)C1CC1**

| atom | x (Å) | y (Å) | z (Å) |
| --- | --- | --- | --- |
| C1 | -1.326 | -0.393 | -3.211 |
| C2 | -0.250 | 0.233 | -2.381 |
| C3 | 0.185 | -0.177 | -1.182 |
| C4 | 1.227 | 0.614 | -0.431 |
| C5 | 0.712 | 1.107 | 0.901 |
| C6 | 1.271 | 0.667 | 2.098 |
| C7 | 0.786 | 1.119 | 3.322 |
| C8 | -0.270 | 2.020 | 3.362 |
| C9 | -0.840 | 2.465 | 2.172 |
| C10 | -0.353 | 2.008 | 0.953 |
| C11 | -0.333 | -1.380 | -0.468 |
| C12 | 0.630 | -2.478 | -0.095 |
| C13 | -0.423 | -2.721 | -1.139 |
| H14 | -2.063 | 0.358 | -3.498 |
| H15 | -1.841 | -1.188 | -2.680 |
| H16 | -0.919 | -0.803 | -4.137 |
| H17 | 0.212 | 1.122 | -2.799 |
| H18 | 2.106 | -0.009 | -0.251 |
| H19 | 1.546 | 1.463 | -1.039 |
| H20 | 2.092 | -0.038 | 2.070 |
| H21 | 1.234 | 0.767 | 4.241 |
| H22 | -0.648 | 2.375 | 4.311 |
| H23 | -1.662 | 3.166 | 2.195 |
| H24 | -0.804 | 2.346 | 0.028 |
| H25 | -1.089 | -1.173 | 0.280 |
| H26 | 0.518 | -2.947 | 0.871 |
| H27 | 1.649 | -2.379 | -0.441 |
| H28 | -1.255 | -3.361 | -0.887 |
| H29 | -0.092 | -2.784 | -2.164 |